Reaction energies (computed, gas phase, 298.15 K, ±2 to 5 kJ/mol)

reaction: type; heat of reaction (kJ/mol); Gibbs energy of reaction (kJ/mol); log10 K
FC(F)(F)C1C2C(Cl)C21 + O -> OC1C2C1C2C(F)(F)F + Cl: exchange of chlorine for hydroxyl; 15; 17; -3.0
C=CC(CCc1ncn(C=O)n1)C1(NC)CCCC1N(O)CO + O -> C=CC(CCc1ncn(C(O)O)n1)C1(NC)CCCC1N(O)CO: hydration of the carbonyl group; 4; 54; -9.5
c1c[nH]c(COc2ccc3cccnc3c2)c1 + ClCl -> Clc1cc2cccnc2cc1OCc1ccc[nH]1 + Cl: chlorination of the aromatic ring; -116; -113; 19.8
C#Cc1ccc(OC(C)=O)s1 + ClCl -> C#Cc1cc(Cl)c(OC(C)=O)s1 + Cl: chlorination of the aromatic ring; -113; -112; 19.6
C=C(C)CC(=O)NC + O -> CNC(=O)CC(C)(C)O: addition of water to the C=C bond; -66; -14; 2.5
FC(F)(F)c1ccc(C=CP)cc1 + C=CC=C -> FC(F)(F)c1ccc(C2CC=CCC2P)cc1: Diels-Alder reaction with 1,3-butadiene; -156; -91; 15.9